Enthalpies of isomers of C6H9NO2, computed (isolated molecules, 298.15 K, ±0.8 kJ/mol)

| isomer | ΔH relative to the lowest isomer listed (kJ/mol) |
| --- | --- |
| CC(=O)[C@H]1N[C@H]1[C@H]1CO1 | 10.2 |
| CC(=O)[C@H]1N[C@H]1[C@@H]1CO1 | 6.6 |
| CC(=O)[C@H]1N[C@@H]1[C@@H]1CO1 | 2.9 |
| CC(=O)[C@H]1N[C@@H]1[C@H]1CO1 | 0.0 |